## Computed conformers (gas phase, atoms numbered as in the SMILES, hydrogens last, ±0.4 kJ/mol)

### Cl[C@H]1COCCC[C@@H]1/C=N/c1cc[nH]c1

conformer	shape	relative energy (kJ/mol)
1	C7-C8-C9-N10 -125°; C9-N10-C11-C12 3°	0.0
2	C7-C8-C9-N10 -109°; C9-N10-C11-C12 -6°	1.9
3	C7-C8-C9-N10 -126°; C9-N10-C11-C12 144°	5.4
4	C7-C8-C9-N10 -4°; C9-N10-C11-C12 -147°	7.7

### Cl[C@H]1COCCC[C@@H]1/C=N\c1cc[nH]c1

conformer	shape	relative energy (kJ/mol)
1	C7-C8-C9-N10 102°; C9-N10-C11-C12 -126°	0.0
2	C7-C8-C9-N10 101°; C9-N10-C11-C12 -40°	2.0
3	C7-C8-C9-N10 113°; C9-N10-C11-C12 -126°	3.8
4	C7-C8-C9-N10 93°; C9-N10-C11-C12 95°	9.2
5	C7-C8-C9-N10 110°; C9-N10-C11-C12 -83°	11.1